Vibrations (computed, isolated molecules, harmonic)

O=C1C[C@H](Br)CN1O, C4H6BrNO2

Vibrational wavenumbers, cm⁻¹: 84, 160, 196, 226, 266, 311, 417, 470, 485, 604, 674, 737, 822, 924, 947, 1059, 1065, 1126, 1175, 1201, 1221, 1257, 1272, 1317, 1347, 1422, 1473, 1528, 1544, 1769, 3042, 3075, 3128, 3138, 3150, 3613
Zero-point energy: 66.1 kcal/mol
Entropy at 298.15 K (vibrations below 60 cm^-1 counted as 60): 372.1 J/(mol K)
Rotational constants (GHz): 3.840, 0.674, 0.591

O=C1C[C@H](C(F)(F)F)CN1C1CC1, C8H10F3NO

Vibrational wavenumbers, cm⁻¹: 51, 58, 75, 105, 126, 176, 196, 264, 302, 335, 395, 425, 490, 518, 574, 593, 634, 641, 692, 758, 788, 839, 855, 895, 936, 961, 979, 1036, 1062, 1068, 1076, 1122, 1128, 1154, 1165, 1197, 1199, 1215, 1225, 1255, 1285, 1291, 1306, 1315, 1344, 1410, 1437, 1458, 1469, 1481, 1514, 1542, 1785, 3022, 3075, 3090, 3110, 3139, 3149, 3150, 3167, 3241, 3262
Zero-point energy: 112.4 kcal/mol
Entropy at 298.15 K (vibrations below 60 cm^-1 counted as 60): 454.4 J/(mol K)
Rotational constants (GHz): 1.674, 0.452, 0.390

O=C1C[C@H](C(F)(F)F)CN1CO, C6H8F3NO2

Vibrational wavenumbers, cm⁻¹: 45, 55, 70, 108, 149, 186, 260, 297, 322, 364, 450, 464, 500, 536, 578, 601, 634, 691, 712, 795, 856, 938, 965, 981, 1060, 1070, 1092, 1131, 1161, 1196, 1217, 1222, 1254, 1276, 1303, 1305, 1344, 1355, 1414, 1429, 1435, 1462, 1478, 1504, 1541, 1774, 3039, 3078, 3081, 3095, 3116, 3147, 3150, 3811
Zero-point energy: 94.5 kcal/mol
Entropy at 298.15 K (vibrations below 60 cm^-1 counted as 60): 440.9 J/(mol K)
Rotational constants (GHz): 1.872, 0.541, 0.481